## Computed geometry (gas phase, Å, at the energy minimum)

35
C14H15N3OS2
S 1.1999 -3.5219 3.4356
H -1.2513 -5.0837 -1.2282
H -0.6271 5.0129 -1.1654
C 1.2974 1.4555 -0.2444
H -0.3883 -2.7619 -1.0015
C -0.6732 3.9702 -1.4807
C 0.8374 2.8413 0.2705
H -0.9974 -6.6726 0.6519
H -1.2940 3.3235 0.4762
H 2.2880 1.4973 -0.6971
C -0.2868 -3.4708 -0.1894
N 0.9240 -0.7741 0.6099
S -2.0950 1.8359 -2.2171
C -0.9467 1.6270 -0.8371
N -0.0430 -5.3610 1.9034
H 0.1675 3.7910 -2.1554
H 1.8958 -1.1697 3.2593
C 0.4133 -4.1144 2.0104
H 0.8707 2.8615 1.3570
H 0.5133 -0.8382 -0.3118
C 1.4132 0.4548 0.9093
C -0.6238 -5.6615 0.7449
H -2.8318 4.0652 -1.6615
C -1.9756 3.6569 -2.1960
C -0.5813 3.0182 -0.2906
H 0.5668 1.3413 -2.1629
C 0.3279 -3.1218 1.0157
H 1.4963 3.6285 -0.0930
C -0.7672 -4.7609 -0.3187
C 1.4131 -1.9620 2.7171
H -1.9956 4.0170 -3.2216
C 0.9148 -1.8846 1.4520
O 1.9262 0.7569 1.9716
H -1.4075 1.0041 -0.0699
N 0.3200 1.0001 -1.2421

Structure: O=C(Nc1csc2ncccc12)[C@@H]1C[C@H]2CCS[C@H]2N1

38
C14H17F3N2OS
H 3.8531 -1.0954 -2.2197
F -4.0130 -0.8685 1.4149
C -3.9694 1.4432 1.0162
S -4.3410 3.5316 -0.3752
H -1.8218 -0.0722 0.9478
H -2.0777 3.0962 -1.2105
H 0.0230 -1.0751 0.4759
C 0.5450 -0.1668 0.1523
H 1.8486 1.3072 0.9993
H 0.4234 -0.4319 -2.9385
N -1.6939 0.7401 0.3703
H 4.1364 -1.7447 0.8055
C 0.8517 -1.1568 -2.2480
C 2.5055 -1.5334 -0.6051
F -3.2718 0.3855 2.9904
H 3.6419 -2.8315 -1.9470
C 1.4075 0.3581 1.3152
C -4.1709 0.3391 1.9911
H 1.9790 -2.4253 -0.2412
N 1.9696 -1.9022 -2.8675
C -0.4704 0.8908 -0.2286
C 2.5153 -0.6232 1.6990
H 3.1224 -0.1879 2.4935
C 1.4549 -0.5072 -1.0115
C -2.8370 2.7314 -0.5452
O -0.2108 1.8196 -0.9705
H 0.0585 -1.8542 -1.9589
H 2.2105 -1.5022 -3.7602
H 2.0625 -1.5307 2.1093
C -2.7690 1.6236 0.2573
C 3.3918 -1.0056 0.5045
H -5.8792 2.4941 1.2103
H 0.7781 0.5691 2.1819
C 3.1270 -1.8709 -1.9497
F -5.3814 0.3634 2.5418
H 3.9339 -0.1249 0.1466
H 1.9703 0.4112 -1.3126
C -4.9029 2.4063 0.7670

Structure: O=C(Nc1cscc1C(F)(F)F)[C@@H]1CCC[C@@H]2CNC[C@H]21

38
C14H17F3N2OS
H 1.4421 0.5391 -1.7348
H -2.0885 3.2097 -0.0332
H -1.6539 1.5871 -3.6349
C 1.6410 -1.8235 1.6447
H -2.1183 -0.1111 -3.7047
C -0.2762 -0.4544 0.9391
C -0.6319 0.9544 0.5033
O -1.0620 -1.3835 0.9006
H 0.0662 -0.6223 -3.6564
H -2.6361 0.4103 1.0439
H -3.0407 2.4981 -2.0623
H -2.1699 -0.2920 -1.3201
F 5.1883 -1.0471 2.3135
H 0.3819 -0.8384 -1.3984
H 4.4405 -3.4827 2.5114
N 1.0273 -0.6093 1.3324
N -0.0815 0.2529 -3.1796
C 3.4475 -3.1675 2.2427
C -2.9922 1.7072 -1.3106
H 1.6079 0.2107 1.3158
C -2.7229 2.3262 0.0720
H -1.9796 1.7168 2.0149
H -3.6562 2.6692 0.5176
C 3.9355 -0.7155 2.0145
C -0.5671 1.0661 -1.0344
H 0.0161 -3.2858 1.4842
C -1.8992 0.7042 -1.6822
H -0.3446 2.1082 -1.2857
C 1.0460 -3.0571 1.6817
C -1.5154 0.6136 -3.1569
H 0.0989 1.6454 0.9315
C -2.0424 1.3246 0.9996
C 0.4125 0.1826 -1.7953
F 3.9597 -0.0651 0.8355
F 3.5297 0.1907 2.9219
H -3.9644 1.2123 -1.3099
S 2.1687 -4.2778 2.1067
C 3.0330 -1.8962 1.9717

Structure: O=C(Nc1cscc1C(F)(F)F)[C@@H]1CCC[C@H]2CNC[C@@H]21

38
C14H17F3N2OS
C -0.7360 -0.0701 3.7425
S -1.0620 -0.6763 5.3102
H 2.2160 0.4992 -2.8215
H 2.3991 3.2027 -2.8503
C 0.6266 -0.9609 -1.1556
H -1.4582 1.8496 -3.0257
H 2.2308 -0.2958 0.1228
H -0.2982 0.5743 -3.3755
H 1.0323 3.9227 -2.0006
N -1.0553 -0.7674 1.3918
C -1.7540 -2.1139 3.3378
H -0.2569 0.8791 3.5968
F -1.3447 -3.7846 1.7424
N 0.4954 2.5407 -3.4934
C 1.4228 1.8930 -1.3788
H 1.0260 2.1100 -4.2348
F -2.7948 -4.2107 3.2821
H -0.6179 2.2523 -0.8751
C -1.7665 -2.0976 4.7020
C -0.3774 0.1338 -0.7532
C -2.2915 -3.2382 2.5277
C -0.4080 0.2657 0.7626
H 2.7483 -1.3120 -1.2138
H 0.4205 -1.8784 -0.6013
H 3.3867 1.0567 -1.6394
C -1.1596 -0.9400 2.7727
H -2.1536 -2.8586 5.3565
C 1.4129 2.9955 -2.4343
C 2.3489 0.7413 -1.7612
F -3.2649 -2.8294 1.6917
H -1.4641 -1.4753 0.8073
H -1.3786 -0.1797 -1.0695
C -0.4179 1.5486 -2.8953
C 2.0651 -0.5083 -0.9369
O 0.1059 1.1811 1.3763
H 1.6950 2.2671 -0.3925
C -0.0552 1.4789 -1.4014
H 0.4830 -1.1953 -2.2130

Structure: O=C(Nc1cscc1C(F)(F)F)[C@@H]1CCC[C@H]2CNC[C@H]21